## Bond lengths and angles (calculated, isolated molecules, atoms numbered as in the SMILES, hydrogens last)

### CC(=O)N[C@H]1CCC[C@]23CCOC[C@@H]2CCC[C@H]13

| bond | length (Å) |
| --- | --- |
| C1-C2 | 1.510 |
| C2=O3 | 1.221 |
| C2-N4 | 1.356 |
| N4-C5 | 1.456 |
| C5-C6 | 1.525 |
| C6-C7 | 1.524 |
| C7-C8 | 1.528 |
| C8-C9 | 1.541 |
| C9-C10 | 1.553 |
| C10-C11 | 1.532 |
| C11-O12 | 1.414 |
| O12-C13 | 1.420 |
| C13-C14 | 1.528 |
| C14-C15 | 1.522 |
| C15-C16 | 1.520 |
| C16-C17 | 1.521 |
| C17-C18 | 1.534 |
| C18-C5 | 1.540 |
| C14-C9 | 1.543 |
| C18-C9 | 1.549 |

| angle | value (degrees) |
| --- | --- |
| C1-C2-O3 | 122.0 |
| C1-C2-N4 | 115.7 |
| O3-C2-N4 | 122.3 |
| C2-N4-C5 | 121.6 |
| N4-C5-C6 | 109.5 |
| N4-C5-C18 | 112.9 |
| C6-C5-C18 | 112.0 |
| C5-C6-C7 | 112.1 |
| C6-C7-C8 | 111.5 |
| C7-C8-C9 | 113.0 |
| C8-C9-C10 | 110.1 |
| C8-C9-C14 | 111.4 |
| C8-C9-C18 | 109.9 |
| C10-C9-C14 | 105.1 |

### CC(C)(C)C1=C[C@H](c2ccccc2)C1

| bond | length (Å) |
| --- | --- |
| C1-C2 | 1.531 |
| C2-C3 | 1.525 |
| C2-C4 | 1.531 |
| C2-C5 | 1.495 |
| C5=C6 | 1.343 |
| C6-C7 | 1.516 |
| C7-C8 | 1.501 |
| C8:C9 | 1.396 |
| C9:C10 | 1.390 |
| C10:C11 | 1.391 |
| C11:C12 | 1.390 |
| C12:C13 | 1.391 |
| C7-C14 | 1.573 |
| C14-C5 | 1.518 |
| C13:C8 | 1.395 |

| angle | value (degrees) |
| --- | --- |
| C1-C2-C3 | 109.8 |
| C1-C2-C4 | 109.2 |
| C1-C2-C5 | 109.0 |
| C3-C2-C4 | 109.9 |
| C3-C2-C5 | 109.9 |
| C4-C2-C5 | 108.9 |
| C2-C5-C6 | 135.1 |
| C2-C5-C14 | 131.0 |
| C6-C5-C14 | 93.9 |
| C5-C6-C7 | 94.8 |
| C6-C7-C8 | 118.4 |
| C6-C7-C14 | 85.3 |
| C8-C7-C14 | 116.0 |
| C7-C8-C9 | 121.1 |

### CC(C)[C@H](F)c1ccccc1

| bond | length (Å) |
| --- | --- |
| C1-C2 | 1.524 |
| C2-C3 | 1.523 |
| C2-C4 | 1.523 |
| C4-F5 | 1.398 |
| C4-C6 | 1.501 |
| C6:C7 | 1.392 |
| C7:C8 | 1.391 |
| C8:C9 | 1.390 |
| C9:C10 | 1.392 |
| C10:C11 | 1.389 |
| C11:C6 | 1.394 |

| angle | value (degrees) |
| --- | --- |
| C1-C2-C3 | 110.8 |
| C1-C2-C4 | 110.6 |
| C3-C2-C4 | 110.5 |
| C2-C4-F5 | 108.1 |
| C2-C4-C6 | 113.7 |
| F5-C4-C6 | 108.7 |
| C4-C6-C7 | 120.6 |
| C4-C6-C11 | 120.1 |
| C7-C6-C11 | 119.3 |
| C6-C7-C8 | 120.5 |
| C7-C8-C9 | 120.0 |
| C8-C9-C10 | 119.8 |
| C9-C10-C11 | 120.2 |
| C10-C11-C6 | 120.3 |

### C1C[C@H]2CCS[C@H]2C1

| bond | length (Å) |
| --- | --- |
| C1-C2 | 1.535 |
| C2-C3 | 1.550 |
| C3-C4 | 1.524 |
| C4-C5 | 1.521 |
| C5-S6 | 1.815 |
| S6-C7 | 1.833 |
| C7-C8 | 1.527 |
| C8-C1 | 1.525 |
| C7-C3 | 1.546 |

| angle | value (degrees) |
| --- | --- |
| C2-C1-C8 | 103.6 |
| C1-C2-C3 | 106.5 |
| C2-C3-C4 | 113.9 |
| C2-C3-C7 | 105.0 |
| C4-C3-C7 | 108.4 |
| C3-C4-C5 | 106.4 |
| C4-C5-S6 | 104.8 |
| C5-S6-C7 | 94.5 |
| S6-C7-C8 | 112.2 |
| S6-C7-C3 | 106.5 |
| C8-C7-C3 | 105.0 |
| C7-C8-C1 | 103.1 |

### C1C[C@H]2CCS[C@@H]2C1

| bond | length (Å) |
| --- | --- |
| C1-C2 | 1.557 |
| C2-C3 | 1.521 |
| C3-C4 | 1.513 |
| C4-C5 | 1.539 |
| C5-S6 | 1.847 |
| S6-C7 | 1.806 |
| C7-C8 | 1.518 |
| C8-C1 | 1.559 |
| C7-C3 | 1.517 |

| angle | value (degrees) |
| --- | --- |
| C2-C1-C8 | 106.6 |
| C1-C2-C3 | 102.7 |
| C2-C3-C4 | 124.9 |
| C2-C3-C7 | 101.5 |
| C4-C3-C7 | 105.4 |
| C3-C4-C5 | 104.9 |
| C4-C5-S6 | 107.8 |
| C5-S6-C7 | 92.1 |
| S6-C7-C8 | 122.5 |
| S6-C7-C3 | 104.9 |
| C8-C7-C3 | 102.6 |
| C7-C8-C1 | 102.1 |

### FC[C@H]1CC[C@H](Oc2ccccc2)C1

| bond | length (Å) |
| --- | --- |
| F1-C2 | 1.394 |
| C2-C3 | 1.508 |
| C3-C4 | 1.549 |
| C4-C5 | 1.537 |
| C5-C6 | 1.519 |
| C6-O7 | 1.429 |
| O7-C8 | 1.361 |
| C8:C9 | 1.397 |
| C9:C10 | 1.385 |
| C10:C11 | 1.394 |
| C11:C12 | 1.386 |
| C12:C13 | 1.395 |
| C6-C14 | 1.522 |
| C14-C3 | 1.536 |
| C13:C8 | 1.393 |

| angle | value (degrees) |
| --- | --- |
| F1-C2-C3 | 110.0 |
| C2-C3-C4 | 113.5 |
| C2-C3-C14 | 112.9 |
| C4-C3-C14 | 105.5 |
| C3-C4-C5 | 105.7 |
| C4-C5-C6 | 104.7 |
| C5-C6-O7 | 106.0 |
| C5-C6-C14 | 102.9 |
| O7-C6-C14 | 110.8 |
| C6-O7-C8 | 118.6 |
| O7-C8-C9 | 115.4 |
| O7-C8-C13 | 124.8 |
| C9-C8-C13 | 119.8 |
| C8-C9-C10 | 120.2 |